Deprotonation enthalpies of CC(C)CC(=O)N(C)CC(=O)O (calculated, isolated molecules, 298.15 K, ±0.02 eV)

ion formed,atom,deprotonation enthalpy (eV)
CC(C)CC(=O)N(C)CC(=O)[O-],O,14.470
CC(C)CC(=O)N(C)[CH-]C(=O)O,C,15.388